Reaction enthalpies from bond strengths (computed, isolated molecules, 298.15 K, bond dissociation enthalpies in kJ/mol, ±2 kJ/mol):

C#CCCCC#CC + chlorine, ClCl -> hydrogen chloride, Cl + C#CCCC(Cl)C#CC
Broken: H-C in C#CCCCC#CC 373.9, Cl-Cl in chlorine, ClCl 242.0
Formed: H-Cl in hydrogen chloride, Cl 431.1, C-Cl in C#CCCC(Cl)C#CC 301.6
ΔH = 615.9 - 732.7 = -116.8 kJ/mol

C#CCCCC=C + methane, C -> C#CCCC(C)C=C + hydrogen, [H][H]
Broken: C-H in C#CCCCC=C 361.5, C-H in methane, C 438.0
Formed: C-C in C#CCCC(C)C=C 318.2, H-H in hydrogen, [H][H] 435.4
ΔH = 799.5 - 753.6 = 45.9 kJ/mol